Calculated reaction thermochemistry (isolated molecules, 298.15 K, ±0.03 eV)

| reaction | type | heat of reaction (eV) | Gibbs energy of reaction (eV) | log10 K |
| --- | --- | --- | --- | --- |
| Oc1ncccc1Cc1ccccc1 + O[N+](=O)[O-] -> O=[N+]([O-])c1cnc(O)c(Cc2ccccc2)c1 + O | nitration of the aromatic ring with nitric acid | -1.304 | -1.238 | 20.9 |
| Oc1ncccc1S + O[N+](=O)[O-] -> O=[N+]([O-])c1cnc(O)c(S)c1 + O | nitration of the aromatic ring with nitric acid | -1.232 | -1.172 | 19.8 |
| Sc1ccccn1 + ClCl -> Sc1cccc(Cl)n1 + Cl | chlorination of the aromatic ring | -1.320 | -1.299 | 22.0 |
| Sc1cccnc1 + ClCl -> Sc1cnccc1Cl + Cl | chlorination of the aromatic ring | -1.261 | -1.237 | 20.9 |